**Computed conformers (isolated molecules, atoms numbered as in the SMILES, hydrogens last, from a machine-learned potential, ±0.004 eV)**

CO[C@@H]1OCCO[C@H](N(C)c2cccs2)[C@H]1N

| conformer | shape | ΔE (eV) |
| --- | --- | --- |
| 1 | C1-O2-C3-O4 -67°; O7-C8-N9-C10 67°; C8-N9-C11-C12 35°; C8-C16-N17-H34 46° | 0.000 |
| 2 | C1-O2-C3-O4 -64°; O7-C8-N9-C10 138°; C8-N9-C11-C12 31°; C8-C16-N17-H34 -72° | 0.008 |
| 3 | C1-O2-C3-O4 -67°; O7-C8-N9-C10 -56°; C8-N9-C11-C12 -140°; C8-C16-N17-H34 -52° | 0.013 |
| 4 | C1-O2-C3-O4 -66°; O7-C8-N9-C10 95°; C8-N9-C11-C12 171°; C8-C16-N17-H34 -60° | 0.055 |
| 5 | C1-O2-C3-O4 -66°; O7-C8-N9-C10 136°; C8-N9-C11-C12 36°; C8-C16-N17-H34 -72° | 0.130 |

CO[C@@H]1OCCc2c(N)nnc(C#N)c21

| conformer | shape | ΔE (eV) |
| --- | --- | --- |
| 1 | C1-O2-C3-O4 -74°; C7-C8-N9-H24 29° | 0.000 |
| 2 | C1-O2-C3-O4 -76°; C7-C8-N9-H24 -169° | 0.157 |
| 3 | C1-O2-C3-O4 -75°; C7-C8-N9-H24 24° | 0.177 |
| 4 | C1-O2-C3-O4 62°; C7-C8-N9-H24 -29° | 0.228 |
| 5 | C1-O2-C3-O4 61°; C7-C8-N9-H24 25° | 0.243 |

CO[C@@H]1OCN[C@@H]2[C@@H](CN)CS[C@@]12C(C)(C)C

| conformer | shape | ΔE (eV) |
| --- | --- | --- |
| 1 | C1-O2-C3-O4 -68°; C7-C8-C9-N10 -68°; C8-C9-N10-H29 -65°; S12-C13-C14-C15 -72°; O2 on C3 equatorial; C8 on C7 equatorial; S12 on C13 equatorial; C14 on C13 axial; hydrogen bond N6-H···N10 2.22 Å | 0.000 |
| 2 | C1-O2-C3-O4 -68°; C7-C8-C9-N10 45°; C8-C9-N10-H29 -176°; S12-C13-C14-C15 -71°; O2 on C3 equatorial; C8 on C7 equatorial; S12 on C13 equatorial; C14 on C13 axial | 0.100 |
| 3 | C1-O2-C3-O4 -69°; C7-C8-C9-N10 176°; C8-C9-N10-H29 -178°; S12-C13-C14-C15 47°; O2 on C3 equatorial; C8 on C7 equatorial; S12 on C13 equatorial; C14 on C13 axial | 0.112 |
| 4 | C1-O2-C3-O4 -67°; C7-C8-C9-N10 55°; C8-C9-N10-H29 61°; S12-C13-C14-C15 167°; O2 on C3 equatorial; C8 on C7 equatorial; S12 on C13 equatorial; C14 on C13 axial | 0.137 |